# Isomers, calculated (isolated molecules, 298.15 K)

## C16H17N5O2S (±1 kcal/mol)

isomer                                         relative enthalpy (kcal/mol)
NS(=O)(=O)c1nccn1/C=C\c1ccccc1NCc1ccc[nH]1     0.0
CN(C)[C@@H](CO)c1c(C(=O)Nc2nnns2)ccc2ccccc12   6.5
N#C[C@@]1(CNCCCc2ccc3nsnc3c2)COC[C@]1(O)C#N    11.4
Cc1ccc2c(c1NC(=O)Nc1ccnnc1)[C@@H](/C=N\O)CSC2  19.9
Cn1cccc1SCCCc1cnnc2c(CC(=O)O)cnnc12            21.6

## C14H23N5O4 (±1 kcal/mol)

isomer                                               relative enthalpy (kcal/mol)
C[C@@](CC(=O)Oc1nnon1)(NC(=O)CN)[C@H]1CC[C@H](C)CC1  0.0
COc1ncnnc1N(CC(C)(C)CC(C)(C)C)C(=O)[N+](=O)[O-]      47.2

## C4H10N2 (±0.3 kcal/mol)

isomer       relative enthalpy (kcal/mol)
C/C(N)=C/CN  0.0
C/C(=C/N)CN  3.0
N/C=C\CCN    3.7
C/N=C/N(C)C  8.1
NC/C=C/CN    10.8
C=CN(C)CN    12.5
CN(C)/C=C\N  14.3
C=NCN(C)C    20.8

## C18H22N2O2S2 (±1 kcal/mol)

isomer                                                     relative enthalpy (kcal/mol)
C=COC(=O)CNc1ccc([C@@H](CCN)c2ccsc2C)cc1S                  0.0
C=CC(=O)[C@@H]1S[C@H]2CCN[C@H]2[C@H](Oc2cccc3c2NCCC3)S1    7.9
ONC[C@@H]1O[C@@H]2CC[C@@]3(C#Cc4ccccc4)SCN[C@H]3[C@H]2CS1  63.7